Proton affinities of CC(C)C(O)C(=O)OCS, calculated (isolated molecules, 298.15 K, ±0.5 kcal/mol)

{"ion_formed": "CC(C)C(O)C(=[OH+])OCS", "atom": "O", "proton_affinity_kcal_per_mol": 201.6}
{"ion_formed": "CC(C)C(O)C(=O)[OH+]CS", "atom": "O", "proton_affinity_kcal_per_mol": 184.0}
{"ion_formed": "CC(C)C(O)C(=O)OC[SH2+]", "atom": "S", "proton_affinity_kcal_per_mol": 181.0}